## Bond dissociation enthalpies (computed, gas phase, 298.15 K, machine-learned potential, ±0.02 eV)

### CN(C)c1ccc2ccc(N(C)C)nc2c1

{"bond": "C-H", "radicals_formed": "CN(C)c1[c]c2nc(N(C)C)ccc2cc1 + [H]", "bond_dissociation_enthalpy_ev": 4.933}
{"bond": "C-H", "radicals_formed": "CN(C)c1c[c]c2ccc(N(C)C)nc2c1 + [H]", "bond_dissociation_enthalpy_ev": 4.869}
{"bond": "C-H", "radicals_formed": "CN(C)c1ccc2[c]cc(N(C)C)nc2c1 + [H]", "bond_dissociation_enthalpy_ev": 4.861}
{"bond": "C-H", "radicals_formed": "CN(C)c1[c]cc2ccc(N(C)C)nc2c1 + [H]", "bond_dissociation_enthalpy_ev": 4.828}
{"bond": "C-H", "radicals_formed": "CN(C)c1ccc2c[c]c(N(C)C)nc2c1 + [H]", "bond_dissociation_enthalpy_ev": 4.802}
{"bond": "C-N", "radicals_formed": "CN(C)c1ccc2cc[c]nc2c1 + C[N]C", "bond_dissociation_enthalpy_ev": 4.129}
{"bond": "C-N", "radicals_formed": "C[N]C + CN(C)c1ccc2cc[c]cc2n1", "bond_dissociation_enthalpy_ev": 4.118}
{"bond": "C-H", "radicals_formed": "[CH2]N(C)c1ccc2ccc(N(C)C)cc2n1 + [H]", "bond_dissociation_enthalpy_ev": 3.909}
{"bond": "C-H", "radicals_formed": "[CH2]N(C)c1ccc2ccc(N(C)C)nc2c1 + [H]", "bond_dissociation_enthalpy_ev": 3.899}
{"bond": "C-N", "radicals_formed": "C[N]c1ccc2ccc(N(C)C)cc2n1 + [CH3]", "bond_dissociation_enthalpy_ev": 3.204}
{"bond": "C-N", "radicals_formed": "[CH3] + C[N]c1ccc2ccc(N(C)C)nc2c1", "bond_dissociation_enthalpy_ev": 3.013}

### NC=NN

{"bond": "C-H", "radicals_formed": "N[C]=NN + [H]", "bond_dissociation_enthalpy_ev": 4.546}
{"bond": "C-N", "radicals_formed": "[NH2] + [CH]=NN", "bond_dissociation_enthalpy_ev": 4.302}
{"bond": "N-H", "radicals_formed": "[NH]N=CN + [H]", "bond_dissociation_enthalpy_ev": 3.628}
{"bond": "N-H", "radicals_formed": "[NH]C=NN + [H]", "bond_dissociation_enthalpy_ev": 3.555}
{"bond": "N-N", "radicals_formed": "[N]=CN + [NH2]", "bond_dissociation_enthalpy_ev": 2.847}